Calculated geometry (gas phase, Å, at the energy minimum)

10
C4H2ClFN2
Cl -0.821 -2.839 0.288
C 1.227 0.418 0.480
C -0.304 -1.210 0.143
C 0.398 1.339 -0.128
H 2.195 0.698 0.869
H 0.684 2.375 -0.236
F -2.312 -0.638 -0.943
N 0.870 -0.868 0.615
C -1.135 -0.262 -0.475
N -0.803 0.988 -0.613

Structure: Fc1nccnc1Cl

21
C6H10F3NS
C -0.190 0.598 1.727
N 0.523 -1.724 1.459
F -0.554 -0.087 -3.407
C 0.971 -0.338 1.417
C -1.330 0.502 0.720
C -0.890 0.823 -0.704
C 0.191 -0.138 -1.184
C 0.531 0.093 -2.639
H 1.795 -0.122 2.105
H 1.300 -2.346 1.278
H -0.507 1.843 -0.763
H 0.159 -1.943 2.379
F 0.975 1.332 -2.872
H -1.748 0.749 -1.374
H -0.565 0.359 2.727
H -2.122 1.192 1.012
H 0.195 1.618 1.762
H -0.159 -1.168 -1.110
H -1.752 -0.503 0.746
F 1.466 -0.754 -3.079
S 1.711 0.013 -0.200

Structure: N[C@@H]1CCC[C@@H](C(F)(F)F)S1